Heats of reaction (computed, isolated molecules, 298.15 K, from a machine-learned potential, ±2 kJ/mol)

reaction: type; ΔH (kJ/mol); Gibbs energy of reaction (kJ/mol); log10 K
- NCC1CCN(N)C1 + ClCl → NCC1CC(Cl)N(N)C1 + Cl: chlorination of a saturated carbon; -156.3; -154.7; 27.1
- COCC(=O)C1CC1 + [H][H] → COCC(=O)C(C)C: opening of the three-membered ring with hydrogen; -145.9; -113.8; 19.9